Reaction thermochemistry, calculated (gas phase, 298.15 K, machine-learned potential, ±3 kJ/mol):

reaction: type; heat of reaction (kJ/mol)
- CCCNS(=O)(=O)CC1CC1 + [H][H] = CCCCS(=O)(=O)NCCC: opening of the three-membered ring with hydrogen; -151.5
- CCCNS(=O)(=O)CC1CC1 + ClCl = CCCNS(=O)(=O)CC1CC1Cl + Cl: chlorination of a saturated carbon; -116.9
- CCCNS(=O)(=O)CC1CC1 + C = CC + CCNS(=O)(=O)CC1CC1: exchange of groups with methane; 10.7
- CCCNS(=O)(=O)CC1CC1 + ClCl = CC(Cl)CNS(=O)(=O)CC1CC1 + Cl: chlorination of a saturated carbon; -134.1
- CCCNS(=O)(=O)CC1CC1 + C = CCC + CNS(=O)(=O)CC1CC1: exchange of groups with methane; 20.0
- CCCNS(=O)(=O)CC1CC1 + [H][H] = CCCNS(=O)(=O)CC(C)C: opening of the three-membered ring with hydrogen; -154.6